Reaction thermochemistry (calculated, isolated molecules, 298.15 K, machine-learned potential, ±0.6 kcal/mol)

reaction	type	heat of reaction (kcal/mol)
CC(CCCN)C(N)=O + methane, C → CCC(C)C(N)=O + ethylamine, CCN	exchange of groups with methane	3.0
CC(CCCN)C(N)=O + methane, C → CC(C)CCCN + formamide, NC=O	exchange of groups with methane	9.4
CC(CCCN)C(N)=O + water, O → CC(CCCN)C(=O)O + ammonia, N	hydrolysis of the C(=O)-N bond	1.4
CC(CCCN)C(N)=O + chlorine, ClCl → CC(CCC(N)Cl)C(N)=O + hydrogen chloride, Cl	chlorination of a saturated carbon	-36.4
CC(CCCN)C1CC1 + hydrogen, [H][H] → CC(C)C(C)CCCN	opening of the three-membered ring with hydrogen	-35.3
CC(CCCN)C1CC1 + methane, C → methylcyclopropane, CC1CC1 + CCCCCN	exchange of groups with methane	4.5
CC(CCCN)C1CC1 + chlorine, ClCl → NCCCC(CCl)C1CC1 + hydrogen chloride, Cl	chlorination of a saturated carbon	-29.1
CC(CCCN)C1CC1 + methane, C → CCC(C)C1CC1 + ethylamine, CCN	exchange of groups with methane	2.7
CC(CCCN)N(C)C + methane, C → CCCCN + CCN(C)C	exchange of groups with methane	3.6
CC(CCCN)N(C)C + methane, C → CC(C)N(C)C + CCCN	exchange of groups with methane	2.7
CC(CCCN)N(C)C + chlorine, ClCl → CC(CCC(N)Cl)N(C)C + hydrogen chloride, Cl	chlorination of a saturated carbon	-37.5
CC(CCCN)N(C)C + chlorine, ClCl → CC(C(Cl)CCN)N(C)C + hydrogen chloride, Cl	chlorination of a saturated carbon	-30.3
CC(CCCN)ON=O + water, O → CC(O)CCCN + O=NO	hydrolysis of the nitrite	3.2
CC(CCCN)ON=O + chlorine, ClCl → NCCCC(CCl)ON=O + hydrogen chloride, Cl	chlorination of a saturated carbon	-26.5
CC(CCCN)ON=O + methane, C → ethane, CC + NCCCCON=O	exchange of groups with methane	6.9
CC(CCCN)ON=O + chlorine, ClCl → CC(CCC(N)Cl)ON=O + hydrogen chloride, Cl	chlorination of a saturated carbon	-36.6
CC(CCCN)[N+](=O)[O-] + methane, C → ethane, CC + NCCCC[N+](=O)[O-]	exchange of groups with methane	6.0
CC(CCCN)[N+](=O)[O-] + methane, C → CCCC(C)[N+](=O)[O-] + methylamine, CN	exchange of groups with methane	4.9
CC(CCCN)[N+](=O)[O-] + chlorine, ClCl → CC(Cl)(CCCN)[N+](=O)[O-] + hydrogen chloride, Cl	chlorination of a saturated carbon	-26.2
CC(CCCN)[N+](=O)[O-] + chlorine, ClCl → CC(CC(Cl)CN)[N+](=O)[O-] + hydrogen chloride, Cl	chlorination of a saturated carbon	-31.7
CC(CCCO)C1CC1 + chlorine, ClCl → OCCCC(CCl)C1CC1 + hydrogen chloride, Cl	chlorination of a saturated carbon	-29.0
CC(CCCO)C1CC1 + methane, C → methylcyclopropane, CC1CC1 + CCCCCO	exchange of groups with methane	4.5
CC(CCCO)C1CC1 + methane, C → CCCC(C)C1CC1 + methanol, CO	exchange of groups with methane	5.4
CC(CCCO)C1CC1 + hydrogen, [H][H] → CCCC(C)CCCO	opening of the three-membered ring with hydrogen	-35.0
CC(CCCO)N(C)C + methane, C → 1-butanol, CCCCO + CCN(C)C	exchange of groups with methane	6.6
CC(CCCO)N(C)C → CC(CCC=O)N(C)C + hydrogen, [H][H]	loss of hydrogen from the alcohol	18.2
CC(CCCO)N(C)C → C=CCC(C)N(C)C + water, O	loss of water	11.4
CC(CCCO)N(C)C + chlorine, ClCl → CC(C(Cl)CCO)N(C)C + hydrogen chloride, Cl	chlorination of a saturated carbon	-30.1
CC(CCCO)[N+](=O)[O-] → CC(CCC=O)[N+](=O)[O-] + hydrogen, [H][H]	loss of hydrogen from the alcohol	16.8
CC(CCCO)[N+](=O)[O-] + chlorine, ClCl → CC(CCC(O)Cl)[N+](=O)[O-] + hydrogen chloride, Cl	chlorination of a saturated carbon	-33.5
CC(CCCO)[N+](=O)[O-] → C=CCC(C)[N+](=O)[O-] + water, O	loss of water	9.6
CC(CCCO)[N+](=O)[O-] + chlorine, ClCl → CC(Cl)(CCCO)[N+](=O)[O-] + hydrogen chloride, Cl	chlorination of a saturated carbon	-25.1
CC(CCCl)C(=O)O → C=CC(C)C(=O)O + hydrogen chloride, Cl	loss of hydrogen chloride	16.4
CC(CCCl)C(=O)O + chlorine, ClCl → CC(CC(Cl)Cl)C(=O)O + hydrogen chloride, Cl	chlorination of a saturated carbon	-25.8
CC(CCCl)C(=O)O → CCCCCl + carbon dioxide, O=C=O	loss of carbon dioxide	-5.2
CC(CCCl)C(=O)O + water, O → CC(CCO)C(=O)O + hydrogen chloride, Cl	exchange of chlorine for hydroxyl	6.2
CC(CCCl)C1CC1 + hydrogen, [H][H] → CCCC(C)CCCl	opening of the three-membered ring with hydrogen	-34.4
CC(CCCl)C1CC1 + hydrogen, [H][H] → CC(C)C(C)CCCl	opening of the three-membered ring with hydrogen	-34.9
CC(CCCl)C1CC1 + methane, C → CCC(C)C1CC1 + chloromethane, CCl	exchange of groups with methane	5.8
CC(CCCl)C1CC1 + chlorine, ClCl → CC(C(Cl)CCl)C1CC1 + hydrogen chloride, Cl	chlorination of a saturated carbon	-30.2
CC(CCCl)N(C)C → C=CC(C)N(C)C + hydrogen chloride, Cl	loss of hydrogen chloride	15.2
CC(CCCl)N(C)C + water, O → CC(CCO)N(C)C + hydrogen chloride, Cl	exchange of chlorine for hydroxyl	3.9
CC(CCCl)N(C)C + chlorine, ClCl → CN(C)C(C)(Cl)CCCl + hydrogen chloride, Cl	chlorination of a saturated carbon	-35.7
CC(CCCl)N(C)C + methane, C → CC(C)N(C)C + chloroethane, CCCl	exchange of groups with methane	3.7
CC(CCCl)[N+](=O)[O-] + water, O → CC(CCO)[N+](=O)[O-] + hydrogen chloride, Cl	exchange of chlorine for hydroxyl	5.4
CC(CCCl)[N+](=O)[O-] + methane, C → CCC(C)[N+](=O)[O-] + chloromethane, CCl	exchange of groups with methane	3.7
CC(CCCl)[N+](=O)[O-] + chlorine, ClCl → O=[N+]([O-])C(CCl)CCCl + hydrogen chloride, Cl	chlorination of a saturated carbon	-25.4
CC(CCCl)[N+](=O)[O-] + methane, C → CC(C)[N+](=O)[O-] + chloroethane, CCCl	exchange of groups with methane	2.3